## Calculated bond strengths (isolated molecules, 298.15 K, ±1.9 kJ/mol)

### C=CCSC=C

bond: radicals formed | bond dissociation enthalpy (kJ/mol)
- C-S: allyl radical, [CH2]C=C + C=C[S] | 226
- C-H: C=C[CH]SC=C + hydrogen atom, [H] | 344
- C-S: C=CC[S] + vinyl radical, [CH]=C | 361
- C-C: vinyl radical, [CH]=C + [CH2]SC=C | 393
- C-H: C=[C]SCC=C + hydrogen atom, [H] | 434
- C-H: C=[C]CSC=C + hydrogen atom, [H] | 450
- C-H: [CH]=CSCC=C + hydrogen atom, [H] | 465
- C-H: [CH]=CCSC=C + hydrogen atom, [H] | 466

### C=CCSC=CB(O)O

- C-S: allyl radical, [CH2]C=C + OB(O)C=C[S] | 224
- C-H: C=C[CH]SC=CB(O)O + hydrogen atom, [H] | 345
- C-S: C=CC[S] + [CH]=CB(O)O | 362
- C-C: vinyl radical, [CH]=C + [CH2]SC=CB(O)O | 394
- C-H: C=CCS[C]=CB(O)O + hydrogen atom, [H] | 424
- C-H: C=CCSC=[C]B(O)O + hydrogen atom, [H] | 445
- C-H: C=[C]CSC=CB(O)O + hydrogen atom, [H] | 452
- C-H: [CH]=CCSC=CB(O)O + hydrogen atom, [H] | 467
- O-H: C=CCSC=CB([O])O + hydrogen atom, [H] | 488
- C-B: [CH]=CSCC=C + O[B]O | 494
- B-O: C=CCSC=C[B]O + hydroxyl radical, [OH] | 626